**Calculated bond dissociation enthalpies (gas phase, 298.15 K, some bonds left out, ±0.5 kcal/mol)**

NCCC(=O)CO

bond	radicals formed	bond dissociation enthalpy (kcal/mol)
C-N	amino radical, [NH2] + [CH2]CC(=O)CO	86.9
C-C	[CH2]N + [CH2]C(=O)CO	78.0
C-C	[CH2]CN + O=[C]CO	88.3
C-C	NCC[C]=O + [CH2]O	82.9
C-O	[CH2]C(=O)CCN + hydroxyl radical, [OH]	90.1
N-H	[NH]CCC(=O)CO + hydrogen atom, [H]	101.4
C-H	N[CH]CC(=O)CO + hydrogen atom, [H]	91.9
C-H	NC[CH]C(=O)CO + hydrogen atom, [H]	93.5
C-H	NCCC(=O)[CH]O + hydrogen atom, [H]	81.3
O-H	NCCC(=O)C[O] + hydrogen atom, [H]	108.0

O=C(CC(F)(F)F)Oc1ccccc1

bond	radicals formed	bond dissociation enthalpy (kcal/mol)
C-C	[CH2]C(=O)Oc1ccccc1 + F[C](F)F	93.2
C-F	O=C(C[C](F)F)Oc1ccccc1 + fluorine atom, [F]	126.6
C-O	O=[C]CC(F)(F)F + phenoxy radical, [O]c1ccccc1	76.2
C-O	[O]C(=O)CC(F)(F)F + phenyl radical, [c]1ccccc1	102.1
C-H	O=C([CH]C(F)(F)F)Oc1ccccc1 + hydrogen atom, [H]	100.2
C-H	O=C(CC(F)(F)F)Oc1[c]cccc1 + hydrogen atom, [H]	114.5
C-H	O=C(CC(F)(F)F)Oc1c[c]ccc1 + hydrogen atom, [H]	113.1
C-H	O=C(CC(F)(F)F)Oc1cc[c]cc1 + hydrogen atom, [H]	113.5

CSc1csc(C(N)=O)n1

bond	radicals formed	bond dissociation enthalpy (kcal/mol)
C-S	methyl radical, [CH3] + NC(=O)c1nc([S])cs1	67.4
C-S	C[S] + NC(=O)c1n[c]cs1	88.3
C-C	CSc1cs[c]n1 + N[C]=O	102.5
C-N	CSc1csc([C]=O)n1 + amino radical, [NH2]	103.3
C-H	[CH2]Sc1csc(C(N)=O)n1 + hydrogen atom, [H]	94.9
C-H	CSc1[c]sc(C(N)=O)n1 + hydrogen atom, [H]	119.3
N-H	CSc1csc(C([NH])=O)n1 + hydrogen atom, [H]	116.2

CN(C)c1ccc(N(C)C)[nH]1

bond	radicals formed	bond dissociation enthalpy (kcal/mol)
C-N	methyl radical, [CH3] + C[N]c1ccc(N(C)C)[nH]1	56.5
C-N	C[N]C + CN(C)c1cc[c][nH]1	100.1
C-H	[CH2]N(C)c1ccc(N(C)C)[nH]1 + hydrogen atom, [H]	91.2
C-H	CN(C)c1[c]cc(N(C)C)[nH]1 + hydrogen atom, [H]	118.5
N-H	CN(C)C1=CC=C(N(C)C)[N]1 + hydrogen atom, [H]	65.1

C#CC1CCCCC1Cc1ccccc1

bond	radicals formed	bond dissociation enthalpy (kcal/mol)
C-C	[C]#C + [CH]1CCCCC1Cc1ccccc1	124.9
C-C	C#CC1[CH]CCCC1 + benzyl radical, [CH2]c1ccccc1	78.5
C-C	C#CC1CCCCC1[CH2] + phenyl radical, [c]1ccccc1	103.5
C-H	[C]#CC1CCCCC1Cc1ccccc1 + hydrogen atom, [H]	133.0
C-H	C#C[C]1CCCCC1Cc1ccccc1 + hydrogen atom, [H]	87.6
C-H	C#CC1[CH]CCCC1Cc1ccccc1 + hydrogen atom, [H]	99.8
C-H	C#CC1C[CH]CCC1Cc1ccccc1 + hydrogen atom, [H]	98.9
C-H	C#CC1CC[CH]CC1Cc1ccccc1 + hydrogen atom, [H]	99.2
C-H	C#CC1CCC[CH]C1Cc1ccccc1 + hydrogen atom, [H]	99.4
C-H	C#CC1CCCC[C]1Cc1ccccc1 + hydrogen atom, [H]	98.0
C-H	C#CC1CCCCC1[CH]c1ccccc1 + hydrogen atom, [H]	88.8
C-H	C#CC1CCCCC1Cc1[c]cccc1 + hydrogen atom, [H]	112.2
C-H	C#CC1CCCCC1Cc1c[c]ccc1 + hydrogen atom, [H]	111.8
C-H	C#CC1CCCCC1Cc1cc[c]cc1 + hydrogen atom, [H]	112.3

CCCC(=S)OCc1ccc([N+](=O)[O-])cc1

bond	radicals formed	bond dissociation enthalpy (kcal/mol)
C-C	methyl radical, [CH3] + [CH2]CC(=S)OCc1ccc([N+](=O)[O-])cc1	90.7
C-C	ethyl radical, [CH2]C + [CH2]C(=S)OCc1ccc([N+](=O)[O-])cc1	78.8
C-C	[CH2]CC + O=[N+]([O-])c1ccc(CO[C]=S)cc1	90.6
C-O	CCC[C]=S + [O]Cc1ccc([N+](=O)[O-])cc1	95.6
C-O	CCCC([O])=S + [CH2]c1ccc([N+](=O)[O-])cc1	50.5
C-C	[CH2]OC(=S)CCC + O=[N+]([O-])c1cc[c]cc1	102.5
C-H	[CH2]CCC(=S)OCc1ccc([N+](=O)[O-])cc1 + hydrogen atom, [H]	102.2
C-H	C[CH]CC(=S)OCc1ccc([N+](=O)[O-])cc1 + hydrogen atom, [H]	98.7
C-H	CC[CH]C(=S)OCc1ccc([N+](=O)[O-])cc1 + hydrogen atom, [H]	88.1
C-H	CCCC(=S)O[CH]c1ccc([N+](=O)[O-])cc1 + hydrogen atom, [H]	85.4
C-H	CCCC(=S)OCc1[c]cc([N+](=O)[O-])cc1 + hydrogen atom, [H]	113.9
C-H	CCCC(=S)OCc1c[c]c([N+](=O)[O-])cc1 + hydrogen atom, [H]	115.6
C-N	CCCC(=S)OCc1cc[c]cc1 + O=[N+][O-]	73.5

N#CCCCC(=O)O

bond	radicals formed	bond dissociation enthalpy (kcal/mol)
C-C	[C]#N + [CH2]CCC(=O)O	121.9
C-C	[CH2]C#N + [CH2]CC(=O)O	84.1
C-C	[CH2]CC#N + [CH2]C(=O)O	88.1
C-C	[CH2]CCC#N + O=[C]O	93.9
C-O	N#CCCC[C]=O + hydroxyl radical, [OH]	110.2
C-H	N#C[CH]CCC(=O)O + hydrogen atom, [H]	93.8
C-H	N#CC[CH]CC(=O)O + hydrogen atom, [H]	101.2
C-H	N#CCC[CH]C(=O)O + hydrogen atom, [H]	95.6
O-H	N#CCCCC([O])=O + hydrogen atom, [H]	111.0